# Geometry (computed, isolated molecules, Å, at the energy minimum)

## C=C[C@@H](OC/C=C\C#N)c1ccc(C#N)cc1, C14H12N2O

29
C=C[C@@H](OC/C=C\C#N)c1ccc(C#N)cc1
C -0.1334 -0.2305 -2.8939
C 0.0319 -0.8557 -1.7299
C -0.2803 -0.2333 -0.3988
O -1.3088 -0.9664 0.2613
C -2.5958 -0.7116 -0.2796
C -3.1475 0.5633 0.2798
C -3.4567 1.6508 -0.4367
C -3.2812 1.7116 -1.8562
N -3.1182 1.7840 -3.0011
C 0.9392 -0.2276 0.4906
C 1.9842 0.6484 0.1939
C 3.1346 0.6628 0.9648
C 3.2499 -0.2145 2.0462
C 4.4388 -0.2088 2.8486
N 5.3990 -0.2050 3.4965
C 2.2113 -1.0949 2.3466
C 1.0595 -1.0983 1.5698
H -0.5173 0.7801 -2.9441
H 0.1038 -0.7163 -3.8293
H 0.4023 -1.8738 -1.6890
H -0.6047 0.8025 -0.5556
H -2.5639 -0.6844 -1.3715
H -3.2208 -1.5491 0.0263
H -3.2769 0.6016 1.3538
H -3.8451 2.5428 0.0328
H 1.8958 1.3199 -0.6502
H 3.9422 1.3436 0.7389
H 2.3090 -1.7696 3.1847
H 0.2491 -1.7717 1.8012

Rotational constants (GHz): 1.119, 0.209, 0.200

## C=C[C@@H](OC/C=C/C#N)c1ccc(OC)cc1, C14H15NO2

32
C=C[C@@H](OC/C=C/C#N)c1ccc(OC)cc1
C 0.7797 -3.6203 -0.0243
C 1.2280 -2.5063 0.5476
C 1.2340 -1.1510 -0.0940
O 0.7036 -1.2717 -1.4049
C 0.8515 -0.0957 -2.1582
C 0.2311 -0.2694 -3.4997
C -0.4055 -1.3791 -3.8833
C -0.9898 -1.4939 -5.1828
N -1.4666 -1.6032 -6.2328
C 0.4521 -0.1536 0.7320
C -0.9256 -0.3266 0.9055
C -1.6637 0.5795 1.6397
C -1.0346 1.6814 2.2309
O -1.8462 2.5116 2.9341
C -1.2430 3.6421 3.5331
C 0.3340 1.8646 2.0734
C 1.0631 0.9426 1.3175
H 0.7975 -4.5585 0.5101
H 0.3923 -3.6151 -1.0318
H 1.6131 -2.5243 1.5600
H 2.2733 -0.7989 -0.1607
H 0.3811 0.7561 -1.6516
H 1.9151 0.1511 -2.2783
H 0.3119 0.5709 -4.1777
H -0.4964 -2.2251 -3.2190
H -1.4123 -1.1805 0.4530
H -2.7286 0.4586 1.7771
H -2.0426 4.1770 4.0337
H -0.7863 4.2889 2.7821
H -0.4890 3.3459 4.2643
H 0.8410 2.7073 2.5167
H 2.1276 1.0952 1.1883

Rotational constants (GHz): 0.743, 0.211, 0.184

## C=C[C@@H](OC/C=C/C#N)c1ccco1, C11H11NO2

25
C=C[C@@H](OC/C=C/C#N)c1ccco1
C 0.0106 -0.3377 2.9435
C 0.9359 -0.7240 2.0704
C 0.7330 -0.7916 0.5867
O -0.6291 -0.5123 0.3004
C -0.9443 -0.6421 -1.0636
C -2.4076 -0.4614 -1.2642
C -3.2697 -0.2201 -0.2733
C -4.6648 -0.0407 -0.5267
N -5.7969 0.1096 -0.7214
C 1.6680 0.1427 -0.1109
C 2.1254 1.3874 0.1791
C 2.9524 1.7797 -0.9204
C 2.9366 0.7411 -1.7906
O 2.1597 -0.2691 -1.3179
H 0.2294 -0.3095 4.0005
H -0.9776 -0.0492 2.6197
H 1.9261 -1.0080 2.4042
H 0.9681 -1.8058 0.2365
H -0.6430 -1.6302 -1.4363
H -0.4062 0.1003 -1.6644
H -2.7611 -0.5280 -2.2855
H -2.9353 -0.1513 0.7505
H 1.8975 1.9477 1.0683
H 3.4879 2.7040 -1.0429
H 3.4050 0.5685 -2.7416

Rotational constants (GHz): 1.184, 0.343, 0.293